Bonds broken and formed, computed (gas phase, 298.15 K, bond dissociation enthalpies in kJ/mol, from a machine-learned potential, ±2 kJ/mol):

C=Cc1ccc2nc(F)[nH]c2c1 + ammonia, N → C=Cc1ccc2nc(N)[nH]c2c1 + hydrogen fluoride, F: ΔH -45.7 kJ/mol
  broken: C-F in C=Cc1ccc2nc(F)[nH]c2c1 543.4, N-H in ammonia, N 448.6
  formed: C-N in C=Cc1ccc2nc(N)[nH]c2c1 467.4, F-H in hydrogen fluoride, F 570.3

C=Cc1ccc2nc(S(C)(=O)=O)[nH]c2c1 + bromine, BrBr → CS(=O)(=O)c1nc2ccc(Br)cc2[nH]1 + C=CBr: ΔH 3.3 kJ/mol
  broken: C-C in C=Cc1ccc2nc(S(C)(=O)=O)[nH]c2c1 487.3, Br-Br in bromine, BrBr 192.5
  formed: C-Br in CS(=O)(=O)c1nc2ccc(Br)cc2[nH]1 342.6, C-Br in C=CBr 333.9

C=Cc1ccc2nc(SC)[nH]c2c1 + hydrogen fluoride, F → C=CF + CSc1nc2ccccc2[nH]1: ΔH 64.2 kJ/mol
  broken: C-C in C=Cc1ccc2nc(SC)[nH]c2c1 486.7, F-H in hydrogen fluoride, F 570.3
  formed: C-F in C=CF 519.4, C-H in CSc1nc2ccccc2[nH]1 473.4

C=Cc1ccc2nc[nH]c2c1 + bromine, BrBr → Brc1ccc2nc[nH]c2c1 + C=CBr: ΔH 0.9 kJ/mol
  broken: C-C in C=Cc1ccc2nc[nH]c2c1 486.4, Br-Br in bromine, BrBr 192.5
  formed: C-Br in Brc1ccc2nc[nH]c2c1 344.1, C-Br in C=CBr 333.9

C=Cc1nc2ccc(C)cc2[nH]1 + water, O → C=Cc1nc2ccc(O)cc2[nH]1 + methane, C: ΔH 25.5 kJ/mol
  broken: C-C in C=Cc1nc2ccc(C)cc2[nH]1 432.1, O-H in water, O 496.4
  formed: C-O in C=Cc1nc2ccc(O)cc2[nH]1 465.0, C-H in methane, C 438.0